Bond lengths and angles (calculated, gas phase, atoms numbered as in the SMILES, hydrogens last)

O=C1CC[C@@H]([N+](=O)[O-])C[C@H]1C1CC1

bond,length (Å)
O1=C2,1.209
C2-C3,1.514
C3-C4,1.530
C4-C5,1.520
C5-N6,1.502
N6=O7,1.221
N6-O8,1.222
C5-C9,1.520
C9-C10,1.536
C10-C11,1.500
C11-C12,1.503
C12-C13,1.505
C10-C2,1.523
C13-C11,1.497
C3-H14,1.094
C3-H15,1.087
C4-H16,1.090
C4-H17,1.090
C5-H18,1.088
C9-H19,1.090
C9-H20,1.092
C10-H21,1.098
C11-H22,1.081
C12-H23,1.079
C12-H24,1.081
C13-H25,1.080
C13-H26,1.078

angle,value (degrees)
O1-C2-C3,122.3
O1-C2-C10,122.7
C3-C2-C10,114.9
C2-C3-C4,110.5
C3-C4-C5,109.4
C4-C5-N6,109.3
C4-C5-C9,111.6
N6-C5-C9,109.2
C5-N6-O7,117.2
C5-N6-O8,117.5
O7-N6-O8,125.3
C5-C9-C10,110.7
C9-C10-C11,111.7
C9-C10-C2,109.2

O=C1CC[C@@H]([N+](=O)[O-])C[C@@H]1Cc1ccccc1

bond,length (Å)
O1=C2,1.211
C2-C3,1.512
C3-C4,1.530
C4-C5,1.516
C5-N6,1.520
N6=O7,1.220
N6-O8,1.221
C5-C9,1.518
C9-C10,1.533
C10-C11,1.535
C11-C12,1.508
C12:C13,1.395
C13:C14,1.391
C14:C15,1.390
C15:C16,1.391
C16:C17,1.391
C10-C2,1.521
C17:C12,1.397
C3-H18,1.093
C3-H19,1.087
C4-H20,1.087
C4-H21,1.092
C5-H22,1.090
C9-H23,1.091
C9-H24,1.088
C10-H25,1.098
C11-H26,1.089
C11-H27,1.091
C13-H28,1.083
C14-H29,1.081
C15-H30,1.081
C16-H31,1.081
C17-H32,1.081

angle,value (degrees)
O1-C2-C3,121.8
O1-C2-C10,122.9
C3-C2-C10,115.2
C2-C3-C4,112.8
C3-C4-C5,112.7
C4-C5-N6,111.5
C4-C5-C9,112.0
N6-C5-C9,109.4
C5-N6-O7,116.6
C5-N6-O8,118.5
O7-N6-O8,124.8
C5-C9-C10,112.5
C9-C10-C11,112.7
C9-C10-C2,110.3

O=C1CC[C@@H]([N+](=O)[O-])C[C@@H]1F

bond,length (Å)
O1=C2,1.207
C2-C3,1.507
C3-C4,1.535
C4-C5,1.523
C5-N6,1.501
N6=O7,1.220
N6-O8,1.222
C5-C9,1.523
C9-C10,1.516
C10-F11,1.395
C10-C2,1.524
C3-H12,1.087
C3-H13,1.092
C4-H14,1.089
C4-H15,1.091
C5-H16,1.086
C9-H17,1.091
C9-H18,1.090
C10-H19,1.087

angle,value (degrees)
O1-C2-C3,124.5
O1-C2-C10,121.4
C3-C2-C10,114.0
C2-C3-C4,108.9
C3-C4-C5,110.2
C4-C5-N6,108.7
C4-C5-C9,112.0
N6-C5-C9,109.0
C5-N6-O7,117.5
C5-N6-O8,117.2
O7-N6-O8,125.4
C5-C9-C10,109.4
C9-C10-F11,108.5
C9-C10-C2,109.9